Enthalpies of homolysis (calculated, isolated molecules, 298.15 K, from a machine-learned potential, ±0.5 kcal/mol):

**N#CC1CS1**

bond	radicals formed	enthalpy of homolysis (kcal/mol)
C-C	[C]#N + [CH]1CS1	118.5
C-H	N#CC1[CH]S1 + [H]	101.7
C-H	N#C[C]1CS1 + [H]	95.9

**N#Cc1ccc(C2CS2)cc1**

bond	radicals formed	enthalpy of homolysis (kcal/mol)
C-C	[C]#N + [c]1ccc(C2CS2)cc1	133.8
C-H	N#Cc1[c]cc(C2CS2)cc1 + [H]	114.5
C-H	N#Cc1c[c]c(C2CS2)cc1 + [H]	111.9
C-C	N#Cc1cc[c]cc1 + [CH]1CS1	104.5
C-H	N#Cc1ccc(C2[CH]S2)cc1 + [H]	98.7
C-H	N#Cc1ccc([C]2CS2)cc1 + [H]	89.9